Isomers (computed, gas phase, 298.15 K):

C5H11N5O2 (±0.2 kcal/mol):

isomer: ΔH relative to the lowest isomer listed (kcal/mol)
- O=[N+]([O-])[C@@H]1NC[C@H]2NCN[C@H]2N1: 0.0
- O=[N+]([O-])[C@@H]1NC[C@@H]2NCN[C@H]2N1: 4.9
- O=[N+]([O-])[C@@H]1NC[C@@H]2NCN[C@@H]2N1: 5.0
- O=[N+]([O-])[C@@H]1NC[C@H]2NCN[C@@H]2N1: 10.6

C10H15NSi (±0.5 kcal/mol):

- C=CC[SiH2]Cc1ccc(N)cc1: 0.0
- C=CCC[SiH2]c1ccc(N)cc1: 3.1
- C/N=C(\C[SiH3])c1ccc(C)cc1: 6.1
- Nc1ccc(C[SiH2]C2CC2)cc1: 7.1
- c1cc(C[SiH2]C2CCC2)ccn1: 13.4

C11H11N3O7S3 (±0.3 kcal/mol):

- N#C[C@@H](SCC=O)S(=O)(=O)c1cc([C@@H](O)OC=O)c(S)c(NO)n1: 0.0
- N#C[C@@H](SCC=O)S(=O)(=O)c1cc([C@H](O)OC=O)c(S)c(NO)n1: 0.6

C13H20N4O6 (±0.3 kcal/mol):

- O=C(N[C@@H]1C[C@@H](CO)NCC[C@]1(CCO)[N+](=O)[O-])c1cnco1: 0.0
- O=C(N[C@@H]1C[C@@H](CO)NCC[C@@]1(CCO)[N+](=O)[O-])c1cnco1: 0.3
- O=C(N[C@@H]1C[C@H](CO)NCC[C@@]1(CCO)[N+](=O)[O-])c1cnco1: 2.4
- O=C(N[C@@H]1C[C@H](CO)NCC[C@]1(CCO)[N+](=O)[O-])c1cnco1: 4.7

C15H12FN5O (±0.9 kcal/mol):

- NC(=O)c1cccc(NCc2cnc3ncc(F)cc3n2)c1: 0.0
- NC(=O)c1ncc(CNc2cccc3c(F)cccc23)nn1: 20.4

C5H6F3NO2 (±0.5 kcal/mol):

- N=C(CC(=O)O)CC(F)(F)F: 0.0
- C=C[C@@H](OC=N)OC(F)(F)F: 34.3
- NCCC(=C=O)OC(F)(F)F: 44.2

C11H22O (±0.2 kcal/mol):

- CO[C@@H]1CCCC[C@@H]1C(C)(C)C: 0.0
- CO[C@@H]1CCCC[C@H]1C(C)(C)C: 1.2

C7H13O2P (±0.2 kcal/mol):

- CO/C=C/[C@@H](C=O)P(C)C: 0.0
- CO/C=C\[C@@H](C=O)P(C)C: 0.1